# Bond strengths (computed, gas phase, 298.15 K, some bonds left out, ±2 kJ/mol)

## CC(C=O)CCC=O

| bond | radicals formed | bond dissociation enthalpy (kJ/mol) |
| --- | --- | --- |
| C-C | C[CH]C=O + [CH2]CC=O | 331.4 |
| C-C | methyl radical, [CH3] + O=C[CH]CCC=O | 334.4 |
| C-C | C[CH]CCC=O + formyl radical, [CH]=O | 346.5 |
| C-C | [CH2]C(C)C=O + [CH2]C=O | 350.4 |
| C-C | [CH2]CC(C)C=O + formyl radical, [CH]=O | 355.3 |
| C-H | C[C](C=O)CCC=O + hydrogen atom, [H] | 359.8 |
| C-H | CC([C]=O)CCC=O + hydrogen atom, [H] | 374.3 |
| C-H | CC(C=O)CC[C]=O + hydrogen atom, [H] | 374.6 |
| C-H | CC(C=O)C[CH]C=O + hydrogen atom, [H] | 380.5 |
| C-H | CC([CH]CC=O)C=O + hydrogen atom, [H] | 419.2 |
| C-H | [CH2]C(C=O)CCC=O + hydrogen atom, [H] | 426.4 |

## CC(C=O)CCCO

| bond | radicals formed | bond dissociation enthalpy (kJ/mol) |
| --- | --- | --- |
| C-C | methyl radical, [CH3] + O=C[CH]CCCO | 324.0 |
| C-C | C[CH]C=O + [CH2]CCO | 332.9 |
| C-C | C[CH]CCCO + formyl radical, [CH]=O | 348.0 |
| C-H | C[C](C=O)CCCO + hydrogen atom, [H] | 350.1 |
| C-C | [CH2]CC(C)C=O + [CH2]O | 366.9 |
| C-H | CC([C]=O)CCCO + hydrogen atom, [H] | 375.2 |
| C-C | [CH2]C(C)C=O + [CH2]CO | 378.7 |
| C-H | CC(C=O)CC[CH]O + hydrogen atom, [H] | 395.9 |
| C-O | [CH2]CCC(C)C=O + hydroxyl radical, [OH] | 399.4 |
| C-H | CC([CH]CCO)C=O + hydrogen atom, [H] | 412.0 |
| C-H | CC(C=O)C[CH]CO + hydrogen atom, [H] | 412.9 |
| C-H | [CH2]C(C=O)CCCO + hydrogen atom, [H] | 425.2 |
| O-H | CC(C=O)CCC[O] + hydrogen atom, [H] | 443.4 |

## CC(C=O)CCN(C)C

| bond | radicals formed | bond dissociation enthalpy (kJ/mol) |
| --- | --- | --- |
| C-N | C[N]CCC(C)C=O + methyl radical, [CH3] | 330.3 |
| C-C | C[CH]C=O + [CH2]CN(C)C | 332.7 |
| C-C | methyl radical, [CH3] + CN(C)CC[CH]C=O | 337.1 |
| C-N | [CH2]CC(C)C=O + C[N]C | 338.3 |
| C-C | [CH2]C(C)C=O + [CH2]N(C)C | 344.7 |
| C-C | C[CH]CCN(C)C + formyl radical, [CH]=O | 348.9 |
| C-H | C[C](C=O)CCN(C)C + hydrogen atom, [H] | 359.9 |
| C-H | CC([C]=O)CCN(C)C + hydrogen atom, [H] | 375.5 |
| C-H | CC(C=O)C[CH]N(C)C + hydrogen atom, [H] | 389.5 |
| C-H | [CH2]N(C)CCC(C)C=O + hydrogen atom, [H] | 394.6 |
| C-H | CC([CH]CN(C)C)C=O + hydrogen atom, [H] | 418.3 |
| C-H | [CH2]C(C=O)CCN(C)C + hydrogen atom, [H] | 424.6 |

## CC(C=O)CC[N+](=O)[O-]

| bond | radicals formed | bond dissociation enthalpy (kJ/mol) |
| --- | --- | --- |
| C-N | [CH2]CC(C)C=O + O=[N+][O-] | 263.9 |
| C-C | C[CH]C=O + [CH2]C[N+](=O)[O-] | 337.4 |
| C-C | methyl radical, [CH3] + O=C[CH]CC[N+](=O)[O-] | 341.3 |
| C-C | C[CH]CC[N+](=O)[O-] + formyl radical, [CH]=O | 346.2 |
| C-H | C[C](C=O)CC[N+](=O)[O-] + hydrogen atom, [H] | 363.9 |
| C-H | CC([C]=O)CC[N+](=O)[O-] + hydrogen atom, [H] | 377.6 |
| C-C | [CH2]C(C)C=O + [CH2][N+](=O)[O-] | 383.0 |
| C-H | CC(C=O)C[CH][N+](=O)[O-] + hydrogen atom, [H] | 402.1 |
| C-H | CC([CH]C[N+](=O)[O-])C=O + hydrogen atom, [H] | 420.8 |
| C-H | [CH2]C(C=O)CC[N+](=O)[O-] + hydrogen atom, [H] | 426.4 |

## CC(C=[N+]=[N-])CCC(C)(C)C

| bond | radicals formed | bond dissociation enthalpy (kJ/mol) |
| --- | --- | --- |
| C-C | C[CH]C=[N+]=[N-] + [CH2]CC(C)(C)C | 259.6 |
| C-C | methyl radical, [CH3] + CC(C)(C)CC[CH]C=[N+]=[N-] | 265.0 |
| C-H | C[C](C=[N+]=[N-])CCC(C)(C)C + hydrogen atom, [H] | 296.7 |
| C-C | C[CH]CCC(C)(C)C + [CH]=[N+]=[N-] | 356.5 |
| C-C | [CH2]CC(C)C=[N+]=[N-] + tert-butyl radical, C[C](C)C | 361.1 |
| C-C | C[C](C)CCC(C)C=[N+]=[N-] + methyl radical, [CH3] | 362.1 |
| C-C | [CH2]C(C)C=[N+]=[N-] + [CH2]C(C)(C)C | 375.9 |
| C-H | CC([C]=[N+]=[N-])CCC(C)(C)C + hydrogen atom, [H] | 399.6 |
| C-H | CC([CH]CC(C)(C)C)C=[N+]=[N-] + hydrogen atom, [H] | 413.0 |
| C-H | CC(C=[N+]=[N-])C[CH]C(C)(C)C + hydrogen atom, [H] | 414.8 |
| C-H | [CH2]C(C=[N+]=[N-])CCC(C)(C)C + hydrogen atom, [H] | 426.4 |
| C-H | [CH2]C(C)(C)CCC(C)C=[N+]=[N-] + hydrogen atom, [H] | 427.1 |

## CC(C=[N+]=[N-])CC[N+](=O)[O-]

| bond | radicals formed | bond dissociation enthalpy (kJ/mol) |
| --- | --- | --- |
| C-N | [CH2]CC(C)C=[N+]=[N-] + O=[N+][O-] | 261.2 |
| C-C | methyl radical, [CH3] + [N-]=[N+]=C[CH]CC[N+](=O)[O-] | 266.3 |
| C-C | C[CH]C=[N+]=[N-] + [CH2]C[N+](=O)[O-] | 268.1 |
| C-H | C[C](C=[N+]=[N-])CC[N+](=O)[O-] + hydrogen atom, [H] | 305.0 |
| C-C | C[CH]CC[N+](=O)[O-] + [CH]=[N+]=[N-] | 355.4 |
| C-C | [CH2]C(C)C=[N+]=[N-] + [CH2][N+](=O)[O-] | 383.0 |
| C-H | CC([C]=[N+]=[N-])CC[N+](=O)[O-] + hydrogen atom, [H] | 398.3 |
| C-H | CC(C=[N+]=[N-])C[CH][N+](=O)[O-] + hydrogen atom, [H] | 404.2 |
| C-H | CC([CH]C[N+](=O)[O-])C=[N+]=[N-] + hydrogen atom, [H] | 419.5 |
| C-H | [CH2]C(C=[N+]=[N-])CC[N+](=O)[O-] + hydrogen atom, [H] | 428.2 |

## CC(CCBr)C(=O)O

| bond | radicals formed | bond dissociation enthalpy (kJ/mol) |
| --- | --- | --- |
| C-Br | [CH2]CC(C)C(=O)O + bromine atom, [Br] | 301.3 |
| C-C | C[CH]C(=O)O + [CH2]CBr | 336.7 |
| C-C | methyl radical, [CH3] + O=C(O)[CH]CCBr | 351.8 |
| C-C | [CH2]C(C)C(=O)O + [CH2]Br | 380.9 |
| C-H | C[C](CCBr)C(=O)O + hydrogen atom, [H] | 383.1 |
| C-C | C[CH]CCBr + O=[C]O | 384.9 |
| C-H | CC([CH]CBr)C(=O)O + hydrogen atom, [H] | 410.9 |
| C-H | CC(C[CH]Br)C(=O)O + hydrogen atom, [H] | 413.8 |
| C-H | [CH2]C(CCBr)C(=O)O + hydrogen atom, [H] | 428.1 |
| C-O | CC([C]=O)CCBr + hydroxyl radical, [OH] | 459.0 |
| O-H | CC(CCBr)C([O])=O + hydrogen atom, [H] | 460.9 |

## CC(CCBr)C(N)=O

| bond | radicals formed | bond dissociation enthalpy (kJ/mol) |
| --- | --- | --- |
| C-Br | [CH2]CC(C)C(N)=O + bromine atom, [Br] | 305.8 |
| C-C | C[CH]C(N)=O + [CH2]CBr | 344.1 |
| C-C | C[CH]CCBr + N[C]=O | 366.5 |
| C-C | [CH2]C(C)C(N)=O + [CH2]Br | 386.2 |
| C-H | C[C](CCBr)C(N)=O + hydrogen atom, [H] | 391.8 |
| C-H | CC([CH]CBr)C(N)=O + hydrogen atom, [H] | 407.3 |
| C-H | CC(C[CH]Br)C(N)=O + hydrogen atom, [H] | 415.6 |
| C-N | CC([C]=O)CCBr + amino radical, [NH2] | 418.8 |
| C-H | [CH2]C(CCBr)C(N)=O + hydrogen atom, [H] | 429.2 |
| N-H | CC(CCBr)C([NH])=O + hydrogen atom, [H] | 477.7 |